**Computed bond lengths and angles (isolated molecules, atoms numbered as in the SMILES, hydrogens last)**

C=C(C)C[C@@](N)(C#N)S(C)(=O)=O:

bond	length (Å)
C1=C2	1.336
C2-C3	1.501
C2-C4	1.507
C4-C5	1.537
C5-N6	1.443
C5-C7	1.467
C7#N8	1.156
C5-S9	1.859
S9-C10	1.763
S9=O11	1.435
S9=O12	1.435

angle	value (degrees)
C1-C2-C3	122.0
C1-C2-C4	119.9
C3-C2-C4	118.0
C2-C4-C5	118.8
C4-C5-N6	108.3
C4-C5-C7	113.6
C4-C5-S9	111.7
N6-C5-C7	109.1
N6-C5-S9	106.9
C7-C5-S9	107.1
C5-C7-N8	177.7
C5-S9-C10	107.9
C5-S9-O11	105.8
C5-S9-O12	105.2

OCc1nc([C@@H](O)[C@]23CCCC[C@@H]2CCCC3)ns1:

bond	length (Å)
O1-C2	1.412
C2-C3	1.497
C3:N4	1.306
N4:C5	1.372
C5-C6	1.507
C6-O7	1.418
C6-C8	1.556
C8-C9	1.536
C9-C10	1.528
C10-C11	1.526
C11-C12	1.526
C12-C13	1.527
C13-C14	1.525
C14-C15	1.528
C15-C16	1.528
C16-C17	1.528
C5:N18	1.313
N18:S19	1.650
S19:C3	1.710
C13-C8	1.548
C17-C8	1.542

angle	value (degrees)
O1-C2-C3	111.7
C2-C3-N4	124.9
C2-C3-S19	123.2
N4-C3-S19	111.9
C3-N4-C5	108.8
N4-C5-C6	118.6
N4-C5-N18	118.8
C6-C5-N18	122.5
C5-C6-O7	108.3
C5-C6-C8	112.4
O7-C6-C8	115.0
C6-C8-C9	112.8
C6-C8-C13	112.4
C6-C8-C17	107.9

O=C1O[C@@H](S)C[C@@H]1CO:

bond	length (Å)
O1=C2	1.197
C2-O3	1.357
O3-C4	1.432
C4-S5	1.813
C4-C6	1.528
C6-C7	1.522
C7-C8	1.520
C8-O9	1.415
C7-C2	1.516

angle	value (degrees)
O1-C2-O3	122.3
O1-C2-C7	127.7
O3-C2-C7	109.9
C2-O3-C4	110.3
O3-C4-S5	111.5
O3-C4-C6	105.3
S5-C4-C6	109.4
C4-C6-C7	102.1
C6-C7-C8	116.2
C6-C7-C2	102.2
C8-C7-C2	110.4
C7-C8-O9	111.7

O=C1O[C@@H](S)C[C@H]1CO:

bond	length (Å)
O1=C2	1.200
C2-O3	1.353
O3-C4	1.442
C4-S5	1.791
C4-C6	1.526
C6-C7	1.521
C7-C8	1.522
C8-O9	1.407
C7-C2	1.516

angle	value (degrees)
O1-C2-O3	122.3
O1-C2-C7	127.5
O3-C2-C7	110.2
C2-O3-C4	110.2
O3-C4-S5	111.3
O3-C4-C6	105.4
S5-C4-C6	110.9
C4-C6-C7	102.4
C6-C7-C8	116.1
C6-C7-C2	102.3
C8-C7-C2	111.1
C7-C8-O9	111.9

N#CCc1cc(B(O)O)on1:

bond	length (Å)
N1#C2	1.155
C2-C3	1.463
C3-C4	1.497
C4:C5	1.419
C5:C6	1.358
C6-B7	1.563
B7-O8	1.356
B7-O9	1.352
C6:O10	1.357
O10:N11	1.382
N11:C4	1.309

angle	value (degrees)
N1-C2-C3	179.0
C2-C3-C4	111.9
C3-C4-C5	129.3
C3-C4-N11	118.9
C5-C4-N11	111.8
C4-C5-C6	104.1
C5-C6-B7	134.7
C5-C6-O10	108.9
B7-C6-O10	116.5
C6-B7-O8	121.5
C6-B7-O9	117.5
O8-B7-O9	121.0
C6-O10-N11	109.6
O10-N11-C4	105.6

C=C/C=C\O[C@@H](C=C)c1ccc([N+](=O)[O-])cc1:

bond	length (Å)
C1=C2	1.339
C2-C3	1.450
C3=C4	1.338
C4-O5	1.364
O5-C6	1.427
C6-C7	1.502
C7=C8	1.330
C6-C9	1.508
C9:C10	1.393
C10:C11	1.389
C11:C12	1.385
C12-N13	1.469
N13=O14	1.222
N13-O15	1.222
C12:C16	1.387
C16:C17	1.387
C17:C9	1.394

angle	value (degrees)
C1-C2-C3	123.5
C2-C3-C4	124.1
C3-C4-O5	121.7
C4-O5-C6	114.2
O5-C6-C7	105.8
O5-C6-C9	111.5
C7-C6-C9	113.8
C6-C7-C8	125.4
C6-C9-C10	120.1
C6-C9-C17	120.1
C10-C9-C17	119.7
C9-C10-C11	120.7
C10-C11-C12	118.3
C11-C12-N13	118.7